## Calculated conformers (gas phase, atoms numbered as in the SMILES, hydrogens last, ±0.4 kJ/mol)

### C[Si](C)(c1ncncn1)[C@H](CN)C(=O)N[C@H]1CCC[C@H](Cl)OS1

conformer	shape	ΔE (kJ/mol)
1	C1-Si2-C4-N5 115°; C1-Si2-C10-C11 90°; Si2-C10-C11-N12 -49°; C10-C11-N12-H35 173°; Si2-C10-C13-O14 103°; hydrogen bond N12-H···O14 2.24 Å; hydrogen bond N15-H···N5 2.05 Å	0.00
2	C1-Si2-C4-N5 164°; C1-Si2-C10-C11 -160°; Si2-C10-C11-N12 -66°; C10-C11-N12-H35 64°; Si2-C10-C13-O14 -79°; hydrogen bond N12-H···N5 2.27 Å; hydrogen bond N15-H···N12 1.95 Å	12.96
3	C1-Si2-C4-N5 -100°; C1-Si2-C10-C11 167°; Si2-C10-C11-N12 178°; C10-C11-N12-H35 63°; Si2-C10-C13-O14 -116°; hydrogen bond N15-H···N5 2.04 Å	17.41
4	C1-Si2-C4-N5 172°; C1-Si2-C10-C11 39°; Si2-C10-C11-N12 60°; C10-C11-N12-H35 -66°; Si2-C10-C13-O14 71°	20.29
5	C1-Si2-C4-N5 -14°; C1-Si2-C10-C11 -58°; Si2-C10-C11-N12 -55°; C10-C11-N12-H35 -69°; Si2-C10-C13-O14 -132°; hydrogen bond N15-H···N9 1.87 Å	24.92

### C[Si](C)(c1ncncn1)[C@H](CN)C(=O)N[C@@H]1CCC[C@H](Cl)OS1

conformer	shape	ΔE (kJ/mol)
1	C1-Si2-C4-N5 179°; C1-Si2-C10-C11 -154°; Si2-C10-C11-N12 -71°; C10-C11-N12-H35 54°; Si2-C10-C13-O14 -66°; hydrogen bond N12-H···N5 2.20 Å; hydrogen bond N15-H···N12 1.92 Å	0.00
2	C1-Si2-C4-N5 -130°; C1-Si2-C10-C11 -36°; Si2-C10-C11-N12 -58°; C10-C11-N12-H35 66°; Si2-C10-C13-O14 109°; hydrogen bond N12-H···O14 2.26 Å; hydrogen bond N15-H···N5 2.03 Å	2.46
3	C1-Si2-C4-N5 -40°; C1-Si2-C10-C11 -70°; Si2-C10-C11-N12 177°; C10-C11-N12-H35 -53°; Si2-C10-C13-O14 -108°; hydrogen bond N15-H···N9 2.01 Å	6.44
4	C1-Si2-C4-N5 -8°; C1-Si2-C10-C11 -157°; Si2-C10-C11-N12 -69°; C10-C11-N12-H35 59°; Si2-C10-C13-O14 -71°; hydrogen bond N12-H···N9 2.22 Å; hydrogen bond N15-H···N12 1.95 Å	7.17
5	C1-Si2-C4-N5 14°; C1-Si2-C10-C11 -150°; Si2-C10-C11-N12 -59°; C10-C11-N12-H35 -168°; Si2-C10-C13-O14 -75°; hydrogen bond N12-H···N9 2.25 Å; hydrogen bond N15-H···N12 1.98 Å	17.54

### C[Si](C)(c1ncncn1)[C@H](CN)C(=O)N[C@@H]1CCC[C@@H](Cl)OS1

conformer	shape	ΔE (kJ/mol)
1	C1-Si2-C4-N5 136°; C1-Si2-C10-C11 84°; Si2-C10-C11-N12 -60°; C10-C11-N12-H35 -170°; Si2-C10-C13-O14 -73°; hydrogen bond N12-H···N9 2.27 Å; hydrogen bond N15-H···N12 1.98 Å	0.00
2	C1-Si2-C4-N5 -133°; C1-Si2-C10-C11 -40°; Si2-C10-C11-N12 -50°; C10-C11-N12-H35 173°; Si2-C10-C13-O14 106°; hydrogen bond N12-H···O14 2.25 Å; hydrogen bond N15-H···N5 1.99 Å	0.84
3	C1-Si2-C4-N5 -65°; C1-Si2-C10-C11 86°; Si2-C10-C11-N12 178°; C10-C11-N12-H35 -171°; Si2-C10-C13-O14 103°; hydrogen bond N15-H···N9 2.07 Å	12.16
4	C1-Si2-C4-N5 -128°; C1-Si2-C10-C11 -41°; Si2-C10-C11-N12 179°; C10-C11-N12-H35 -57°; Si2-C10-C13-O14 102°; hydrogen bond N15-H···N5 2.03 Å	12.84
5	C1-Si2-C4-N5 -169°; C1-Si2-C10-C11 85°; Si2-C10-C11-N12 -43°; C10-C11-N12-H35 172°; Si2-C10-C13-O14 94°	20.94